**Isomers of C8H12F3N3O2, calculated (gas phase, 298.15 K, from a machine-learned potential, ±3 kJ/mol)**

{"isomer": "CN(C)COc1cc(NOC(F)F)c(F)[nH]1", "delta_h_relative_to_the_lowest_isomer_listed_kj_per_mol": 325}
{"isomer": "CNCN(CC(F)(F)F)c1cnoc1CO", "delta_h_relative_to_the_lowest_isomer_listed_kj_per_mol": 226}
{"isomer": "COCC(C)(C)c1[nH]nnc1OC(F)(F)F", "delta_h_relative_to_the_lowest_isomer_listed_kj_per_mol": 137}
{"isomer": "CC[C@](C)(COC(F)(F)F)n1cnnc1O", "delta_h_relative_to_the_lowest_isomer_listed_kj_per_mol": 38}
{"isomer": "CC(C)c1nc(OC(F)(F)F)c(N)n1CO", "delta_h_relative_to_the_lowest_isomer_listed_kj_per_mol": 0}